# Reaction thermochemistry, calculated (gas phase, 298.15 K, from a machine-learned potential, ±0.02 eV)

reaction: heat of reaction (eV)
- ClCN1CCCO1 + chlorine (ClCl) ⇌ ClC(Cl)N1CCCO1 + hydrogen chloride (Cl): -1.097
- ClCN1CCCO1 + water (O) ⇌ OCN1CCCO1 + hydrogen chloride (Cl): 0.127
- ClCN1CCCO1 + chlorine (ClCl) ⇌ ClCN1CCC(Cl)O1 + hydrogen chloride (Cl): -1.455
- FC(F)(F)N1CCCO1 + chlorine (ClCl) ⇌ FC(F)(F)N1CCC(Cl)O1 + hydrogen chloride (Cl): -1.373
- FC(F)(F)N1CCCO1 + chlorine (ClCl) ⇌ FC(F)(F)N1OCCC1Cl + hydrogen chloride (Cl): -1.142